# Computed effects of one substituent (gas phase, 298.15 K, ±0.02 eV)

## Bond dissociation enthalpy

| substituent | molecule | product | bond dissociation enthalpy (eV) |
| --- | --- | --- | --- |
| dimethylamino | CC(=O)c1nc(N(C)C)c[nH]1 | CC(=O)c1nc(N(C)C)[c][nH]1 + [H] | 4.788 |
| amino | CC(=O)c1nc(N)c[nH]1 | CC(=O)c1nc(N)[c][nH]1 + [H] | 4.948 |
| cyclopropyl | CC(=O)c1nc(C2CC2)c[nH]1 | CC(=O)c1nc(C2CC2)[c][nH]1 + [H] | 5.148 |
| phenyl | CC(=O)c1nc(-c2ccccc2)c[nH]1 | CC(=O)c1nc(-c2ccccc2)[c][nH]1 + [H] | 5.197 |
| tert-butyl | CC(=O)c1nc(C(C)(C)C)c[nH]1 | CC(=O)c1nc(C(C)(C)C)[c][nH]1 + [H] | 5.201 |
| methyl | CC(=O)c1nc(C)c[nH]1 | CC(=O)c1nc(C)[c][nH]1 + [H] | 5.213 |
| ethyl | CCc1c[nH]c(C(C)=O)n1 | CCc1[c][nH]c(C(C)=O)n1 + [H] | 5.213 |
| isopropyl | CC(=O)c1nc(C(C)C)c[nH]1 | CC(=O)c1nc(C(C)C)[c][nH]1 + [H] | 5.214 |
| vinyl | C=Cc1c[nH]c(C(C)=O)n1 | C=Cc1[c][nH]c(C(C)=O)n1 + [H] | 5.217 |
| aminomethyl | CC(=O)c1nc(CN)c[nH]1 | CC(=O)c1nc(CN)[c][nH]1 + [H] | 5.218 |
| H | CC(=O)c1ncc[nH]1 | CC(=O)c1nc[c][nH]1 + [H] | 5.221 |
| hydroxymethyl | CC(=O)c1nc(CO)c[nH]1 | CC(=O)c1nc(CO)[c][nH]1 + [H] | 5.235 |
| benzyl | CC(=O)c1nc(Cc2ccccc2)c[nH]1 | CC(=O)c1nc(Cc2ccccc2)[c][nH]1 + [H] | 5.240 |
| hydroxy | CC(=O)c1nc(O)c[nH]1 | CC(=O)c1nc(O)[c][nH]1 + [H] | 5.249 |
| ethynyl | C#Cc1c[nH]c(C(C)=O)n1 | C#Cc1[c][nH]c(C(C)=O)n1 + [H] | 5.255 |
| mercapto | CC(=O)c1nc(S)c[nH]1 | CC(=O)c1nc(S)[c][nH]1 + [H] | 5.258 |
| methylthio | CSc1c[nH]c(C(C)=O)n1 | CSc1[c][nH]c(C(C)=O)n1 + [H] | 5.259 |
| acetoxy | CC(=O)Oc1c[nH]c(C(C)=O)n1 | CC(=O)Oc1[c][nH]c(C(C)=O)n1 + [H] | 5.272 |
| acetyl | CC(=O)c1c[nH]c(C(C)=O)n1 | CC(=O)c1[c][nH]c(C(C)=O)n1 + [H] | 5.279 |
| methoxycarbonyl | COC(=O)c1c[nH]c(C(C)=O)n1 | COC(=O)c1[c][nH]c(C(C)=O)n1 + [H] | 5.280 |
| formyl | CC(=O)c1nc(C=O)c[nH]1 | CC(=O)c1nc(C=O)[c][nH]1 + [H] | 5.280 |
| cyano | CC(=O)c1nc(C#N)c[nH]1 | CC(=O)c1nc(C#N)[c][nH]1 + [H] | 5.284 |
| trifluoromethyl | CC(=O)c1nc(C(F)(F)F)c[nH]1 | CC(=O)c1nc(C(F)(F)F)[c][nH]1 + [H] | 5.286 |
| methoxy | COc1c[nH]c(C(C)=O)n1 | COc1[c][nH]c(C(C)=O)n1 + [H] | 5.291 |
| bromo | CC(=O)c1nc(Br)c[nH]1 | CC(=O)c1nc(Br)[c][nH]1 + [H] | 5.291 |
| chloro | CC(=O)c1nc(Cl)c[nH]1 | CC(=O)c1nc(Cl)[c][nH]1 + [H] | 5.293 |
| carbamoyl | CC(=O)c1nc(C(N)=O)c[nH]1 | CC(=O)c1nc(C(N)=O)[c][nH]1 + [H] | 5.301 |
| acetamido | CC(=O)Nc1c[nH]c(C(C)=O)n1 | CC(=O)Nc1[c][nH]c(C(C)=O)n1 + [H] | 5.303 |
| fluoro | CC(=O)c1nc(F)c[nH]1 | CC(=O)c1nc(F)[c][nH]1 + [H] | 5.309 |
| carboxy | CC(=O)c1nc(C(=O)O)c[nH]1 | CC(=O)c1nc(C(=O)O)[c][nH]1 + [H] | 5.316 |
| methylsulfonyl | CC(=O)c1nc(S(C)(=O)=O)c[nH]1 | CC(=O)c1nc(S(C)(=O)=O)[c][nH]1 + [H] | 5.329 |
| nitro | CC(=O)c1nc([N+](=O)[O-])c[nH]1 | CC(=O)c1nc([N+](=O)[O-])[c][nH]1 + [H] | 5.332 |

| substituent | molecule | product | bond dissociation enthalpy (eV) |
| --- | --- | --- | --- |
| phenyl | NC1CCN(c2ccccc2)CC1 | NC1C[CH]N(c2ccccc2)CC1 + [H] | 3.915 |
| methylthio | CSN1CCC(N)CC1 | CSN1[CH]CC(N)CC1 + [H] | 3.944 |
| vinyl | C=CN1CCC(N)CC1 | C=CN1[CH]CC(N)CC1 + [H] | 3.949 |
| isopropyl | CC(C)N1CCC(N)CC1 | CC(C)N1[CH]CC(N)CC1 + [H] | 3.949 |
| tert-butyl | CC(C)(C)N1CCC(N)CC1 | CC(C)(C)N1[CH]CC(N)CC1 + [H] | 3.949 |
| H | NC1CCNCC1 | NC1C[CH]NCC1 + [H] | 3.962 |
| aminomethyl | NCN1CCC(N)CC1 | NCN1[CH]CC(N)CC1 + [H] | 3.963 |
| hydroxymethyl | NC1CCN(CO)CC1 | NC1C[CH]N(CO)CC1 + [H] | 3.970 |
| ethyl | CCN1CCC(N)CC1 | CCN1[CH]CC(N)CC1 + [H] | 3.985 |
| methyl | CN1CCC(N)CC1 | CN1[CH]CC(N)CC1 + [H] | 3.986 |
| dimethylamino | CN(C)N1CCC(N)CC1 | CN(C)N1[CH]CC(N)CC1 + [H] | 3.989 |
| cyclopropyl | NC1CCN(C2CC2)CC1 | NC1C[CH]N(C2CC2)CC1 + [H] | 4.009 |
| benzyl | NC1CCN(Cc2ccccc2)CC1 | NC1C[CH]N(Cc2ccccc2)CC1 + [H] | 4.015 |
| carbamoyl | NC(=O)N1CCC(N)CC1 | NC(=O)N1[CH]CC(N)CC1 + [H] | 4.020 |
| nitro | NC1CCN([N+](=O)[O-])CC1 | NC1C[CH]N([N+](=O)[O-])CC1 + [H] | 4.025 |
| amino | NC1CCN(N)CC1 | NC1C[CH]N(N)CC1 + [H] | 4.037 |
| acetyl | CC(=O)N1CCC(N)CC1 | CC(=O)N1[CH]CC(N)CC1 + [H] | 4.039 |
| ethynyl | C#CN1CCC(N)CC1 | C#CN1[CH]CC(N)CC1 + [H] | 4.048 |
| formyl | NC1CCN(C=O)CC1 | NC1C[CH]N(C=O)CC1 + [H] | 4.054 |
| methoxycarbonyl | COC(=O)N1CCC(N)CC1 | COC(=O)N1[CH]CC(N)CC1 + [H] | 4.062 |
| mercapto | NC1CCN(S)CC1 | NC1C[CH]N(S)CC1 + [H] | 4.062 |
| acetamido | CC(=O)NN1CCC(N)CC1 | CC(=O)NN1[CH]CC(N)CC1 + [H] | 4.066 |
| acetoxy | CC(=O)ON1CCC(N)CC1 | CC(=O)ON1[CH]CC(N)CC1 + [H] | 4.100 |
| cyano | N#CN1CCC(N)CC1 | N#CN1[CH]CC(N)CC1 + [H] | 4.100 |
| methoxy | CON1CCC(N)CC1 | CON1[CH]CC(N)CC1 + [H] | 4.119 |
| trifluoromethyl | NC1CCN(C(F)(F)F)CC1 | NC1C[CH]N(C(F)(F)F)CC1 + [H] | 4.126 |
| hydroxy | NC1CCN(O)CC1 | NC1C[CH]N(O)CC1 + [H] | 4.126 |
| fluoro | NC1CCN(F)CC1 | NC1C[CH]N(F)CC1 + [H] | 4.168 |
| methylsulfonyl | CS(=O)(=O)N1CCC(N)CC1 | CS(=O)(=O)N1[CH]CC(N)CC1 + [H] | 4.179 |
| carboxy | NC1CCN(C(=O)O)CC1 | NC1C[CH]N(C(=O)O)CC1 + [H] | 4.208 |

## Proton affinity

| substituent | molecule | product | proton affinity (eV) |
| --- | --- | --- | --- |
| cyano | C#Cc1cccc(C#N)n1 | C#Cc1cccc(C#N)[nH+]1 | 9.096 |
| nitro | C#Cc1cccc([N+](=O)[O-])n1 | C#Cc1cccc([N+](=O)[O-])[nH+]1 | 9.105 |
| fluoro | C#Cc1cccc(F)n1 | C#Cc1cccc(F)[nH+]1 | 9.203 |
| trifluoromethyl | C#Cc1cccc(C(F)(F)F)n1 | C#Cc1cccc(C(F)(F)F)[nH+]1 | 9.234 |
| methylsulfonyl | C#Cc1cccc(S(C)(=O)=O)n1 | C#Cc1cccc(S(C)(=O)=O)[nH+]1 | 9.353 |
| chloro | C#Cc1cccc(Cl)n1 | C#Cc1cccc(Cl)[nH+]1 | 9.389 |
| bromo | C#Cc1cccc(Br)n1 | C#Cc1cccc(Br)[nH+]1 | 9.426 |
| hydroxy | C#Cc1cccc(O)n1 | C#Cc1cccc(O)[nH+]1 | 9.474 |
| formyl | C#Cc1cccc(C=O)n1 | C#Cc1cccc(C=O)[nH+]1 | 9.474 |
| carboxy | C#Cc1cccc(C(=O)O)n1 | C#Cc1cccc(C(=O)O)[nH+]1 | 9.491 |
| carbamoyl | C#Cc1cccc(C(N)=O)n1 | C#Cc1cccc(C(N)=O)[nH+]1 | 9.541 |
| mercapto | C#Cc1cccc(S)n1 | C#Cc1cccc(S)[nH+]1 | 9.555 |
| acetyl | C#Cc1cccc(C(C)=O)n1 | C#Cc1cccc(C(C)=O)[nH+]1 | 9.644 |
| H | C#Cc1ccccn1 (2-ethynylpyridine) | C#Cc1cccc[nH+]1 | 9.654 |
| methoxy | C#Cc1cccc(OC)n1 | C#Cc1cccc(OC)[nH+]1 | 9.675 |
| ethynyl | C#Cc1cccc(C#C)n1 | C#Cc1cccc(C#C)[nH+]1 | 9.680 |
| methylthio | C#Cc1cccc(SC)n1 | C#Cc1cccc(SC)[nH+]1 | 9.711 |
| acetoxy | C#Cc1cccc(OC(C)=O)n1 | C#Cc1cccc(OC(C)=O)[nH+]1 | 9.761 |
| vinyl | C#Cc1cccc(C=C)n1 | C#Cc1cccc(C=C)[nH+]1 | 9.774 |
| methoxycarbonyl | C#Cc1cccc(C(=O)OC)n1 | C#Cc1cccc(C(=O)OC)[nH+]1 | 9.793 |
| amino | C#Cc1cccc(N)n1 | C#Cc1cccc(N)[nH+]1 | 9.831 |
| cyclopropyl | C#Cc1cccc(C2CC2)n1 | C#Cc1cccc(C2CC2)[nH+]1 | 9.863 |
| hydroxymethyl | C#Cc1cccc(CO)n1 | C#Cc1cccc(CO)[nH+]1 | 9.866 |
| ethyl | C#Cc1cccc(CC)n1 | C#Cc1cccc(CC)[nH+]1 | 9.880 |
| isopropyl | C#Cc1cccc(C(C)C)n1 | C#Cc1cccc(C(C)C)[nH+]1 | 9.890 |
| phenyl | C#Cc1cccc(-c2ccccc2)n1 | C#Cc1cccc(-c2ccccc2)[nH+]1 | 9.918 |
| acetamido | C#Cc1cccc(NC(C)=O)n1 | C#Cc1cccc(NC(C)=O)[nH+]1 | 9.932 |
| tert-butyl | C#Cc1cccc(C(C)(C)C)n1 | C#Cc1cccc(C(C)(C)C)[nH+]1 | 9.949 |
| benzyl | C#Cc1cccc(Cc2ccccc2)n1 | C#Cc1cccc(Cc2ccccc2)[nH+]1 | 10.046 |
| dimethylamino | C#Cc1cccc(N(C)C)n1 | C#Cc1cccc(N(C)C)[nH+]1 | 10.097 |
| aminomethyl | C#Cc1cccc(CN)n1 | C#Cc1cccc(CN)[nH+]1 | 10.132 |